Heats of reaction, computed (gas phase, 298.15 K, ±0.7 kcal/mol)

reaction	ΔH (kcal/mol)
CCC1CC1[Si](C)(C)C + methane, C ⇌ ethane, CC + CC1CC1[Si](C)(C)C	3.2
CCC1CCC(C(C)C)C1NC + methane, C ⇌ ethane, CC + CCC1CCC(CC)C1NC	4.5